Conformers, computed (isolated molecules, atoms numbered as in the SMILES, hydrogens last, ±0.4 kJ/mol):

CC(C)[C@@H](C)F

conformer: shape, relative energy (kJ/mol)
- 1: C1-C2-C4-C5 60°, 0.00
- 2: C1-C2-C4-C5 67°, 1.83

CC(C)[C@@H](F)CC(F)F

- 1: C1-C2-C4-F5 57°; C2-C4-C6-C7 -177°; C4-C6-C7-F8 179°, 0.00
- 2: C1-C2-C4-F5 -64°; C2-C4-C6-C7 177°; C4-C6-C7-F8 -64°, 1.08
- 3: C1-C2-C4-F5 59°; C2-C4-C6-C7 -61°; C4-C6-C7-F8 75°, 3.98
- 4: C1-C2-C4-F5 -64°; C2-C4-C6-C7 65°; C4-C6-C7-F8 -70°, 8.03
- 5: C1-C2-C4-F5 178°; C2-C4-C6-C7 -179°; C4-C6-C7-F8 -163°, 10.55